Acidities, calculated (gas phase, 298.15 K, ±0.5 kcal/mol)

CC(C)OC(=O)COc1ccccc1:

{"ion_formed": "CC(C)OC(=O)[CH-]Oc1ccccc1", "atom": "C", "deprotonation_enthalpy_kcal_per_mol": 363.2}

CC(C)OC(=O)CP(C)C:

{"ion_formed": "CC(C)OC(=O)[CH-]P(C)C", "atom": "C", "deprotonation_enthalpy_kcal_per_mol": 358.5}